Bonds broken and formed, computed (isolated molecules, 298.15 K, bond dissociation enthalpies in kJ/mol, from a machine-learned potential, ±3 kJ/mol)

FC(COc1ccccc1)c1ccccc1 + S → Sc1ccccc1 + FCCOc1ccccc1; broken C-C in FC(COc1ccccc1)c1ccccc1 436.7, S-H in S 380.5; formed C-S in Sc1ccccc1 366.4, C-H in FCCOc1ccccc1 419.8; ΔH 817.2 - 786.2 = 31.0 kJ/mol

N#Cc1ccc(C2CC(=O)NC2=O)cc1 + O → N#Cc1ccc(O)cc1 + O=C1CCC(=O)N1; broken C-C in N#Cc1ccc(C2CC(=O)NC2=O)cc1 400.3, O-H in O 496.4; formed C-O in N#Cc1ccc(O)cc1 470.7, C-H in O=C1CCC(=O)N1 397.3; ΔH 896.7 - 868.0 = 28.7 kJ/mol

CC=CC(N)=O + O → CC=CO + NC=O; broken C-C in CC=CC(N)=O 418.7, O-H in O 496.4; formed C-O in CC=CO 455.1, C-H in NC=O 392.6; ΔH 915.1 - 847.7 = 67.4 kJ/mol